A relaxed molecule: calculated positions (Å); atoms in the order of the SMILES, hydrogens last

CSc1cc(N(C)C)n[nH]1

atom x y z
C1 1.44 -3.28 -1.75
S2 0.56 -1.99 -2.66
C3 -0.01 -1.01 -1.33
C4 0.59 -0.01 -0.60
C5 -0.40 0.40 0.32
N6 -0.28 1.34 1.33
C7 -1.54 1.83 1.87
C8 0.70 2.38 1.08
N9 -1.54 -0.29 0.16
N10 -1.26 -1.15 -0.84
H11 1.84 -3.96 -2.50
H12 2.25 -2.86 -1.17
H13 0.75 -3.82 -1.10
H14 1.59 0.36 -0.74
H15 -2.17 1.00 2.14
H16 -1.33 2.43 2.75
H17 -2.09 2.45 1.14
H18 0.77 3.01 1.96
H19 1.68 1.93 0.91
H20 0.44 3.00 0.22
H21 -1.98 -1.76 -1.18

Aromatic bonds: C3:C4, C3:N10, C4:C5, C5:N9, N9:N10